**Conformers, computed (gas phase, atoms numbered as in the SMILES, hydrogens last, machine-learned potential, ±0.1 kcal/mol)**

C=CN(C[C@]12CCCCC[C@H]1C[C@H]([N+](=O)[O-])S2)c1ccccc1

conformer,shape,relative energy (kcal/mol)
1,C1-C2-N3-C4 -8°; C2-N3-C4-C5 107°; N3-C4-C5-C6 71°; C12-C13-N14-O15 -78°; C2-N3-C18-C19 -44°,0.00
2,C1-C2-N3-C4 -170°; C2-N3-C4-C5 -99°; N3-C4-C5-C6 66°; C12-C13-N14-O15 -46°; C2-N3-C18-C19 -127°,1.05
3,C1-C2-N3-C4 15°; C2-N3-C4-C5 -110°; N3-C4-C5-C6 -54°; C12-C13-N14-O15 102°; C2-N3-C18-C19 -135°,1.27
4,C1-C2-N3-C4 11°; C2-N3-C4-C5 89°; N3-C4-C5-C6 -53°; C12-C13-N14-O15 99°; C2-N3-C18-C19 -167°,2.54
5,C1-C2-N3-C4 11°; C2-N3-C4-C5 -102°; N3-C4-C5-C6 64°; C12-C13-N14-O15 -78°; C2-N3-C18-C19 -49°,3.19

C=CN(C[C@]12CCCCC[C@H]1C[C@@H]([N+](=O)[O-])S2)c1ccccc1

conformer,shape,relative energy (kcal/mol)
1,C1-C2-N3-C4 9°; C2-N3-C4-C5 -103°; N3-C4-C5-C6 61°; C12-C13-N14-O15 -59°; C2-N3-C18-C19 -138°,0.00
2,C1-C2-N3-C4 13°; C2-N3-C4-C5 -103°; N3-C4-C5-C6 169°; C12-C13-N14-O15 -68°; C2-N3-C18-C19 -142°,0.35
3,C1-C2-N3-C4 16°; C2-N3-C4-C5 -110°; N3-C4-C5-C6 -69°; C12-C13-N14-O15 -63°; C2-N3-C18-C19 -135°,0.75
4,C1-C2-N3-C4 -4°; C2-N3-C4-C5 -90°; N3-C4-C5-C6 159°; C12-C13-N14-O15 3°; C2-N3-C18-C19 -20°,1.49
5,C1-C2-N3-C4 9°; C2-N3-C4-C5 88°; N3-C4-C5-C6 -72°; C12-C13-N14-O15 -60°; C2-N3-C18-C19 16°,1.98

CC(=O)CNS(=O)(=O)c1cccc(C(C)=O)c1

conformer,shape,relative energy (kcal/mol)
1,C1-C2-C4-N5 -165°; C2-C4-N5-S6 95°; C4-N5-S6-O7 51°; N5-S6-C9-C10 -94°; C12-C13-C14-C15 -13°,0.00
2,C1-C2-C4-N5 169°; C2-C4-N5-S6 -101°; C4-N5-S6-O7 -59°; N5-S6-C9-C10 -107°; C12-C13-C14-C15 175°,0.37
3,C1-C2-C4-N5 -168°; C2-C4-N5-S6 100°; C4-N5-S6-O7 56°; N5-S6-C9-C10 -78°; C12-C13-C14-C15 -176°,0.85
4,C1-C2-C4-N5 174°; C2-C4-N5-S6 150°; C4-N5-S6-O7 -158°; N5-S6-C9-C10 -103°; C12-C13-C14-C15 -177°,1.92
5,C1-C2-C4-N5 -176°; C2-C4-N5-S6 -149°; C4-N5-S6-O7 24°; N5-S6-C9-C10 104°; C12-C13-C14-C15 178°,1.94

CCC[C@H](CCl)[C@H]1C[C@H]2CC[C@H]2C[C@H]1C(C)(C)C

conformer,shape,relative energy (kcal/mol)
1,C1-C2-C3-C4 -175°; C2-C3-C4-C5 -57°; C3-C4-C5-Cl6 -49°; C3-C4-C7-C8 61°; C13-C14-C15-C16 56°,0.00
2,C1-C2-C3-C4 -58°; C2-C3-C4-C5 -55°; C3-C4-C5-Cl6 -51°; C3-C4-C7-C8 60°; C13-C14-C15-C16 -64°,0.33
3,C1-C2-C3-C4 175°; C2-C3-C4-C5 37°; C3-C4-C5-Cl6 63°; C3-C4-C7-C8 64°; C13-C14-C15-C16 -63°,0.60
4,C1-C2-C3-C4 62°; C2-C3-C4-C5 -169°; C3-C4-C5-Cl6 -54°; C3-C4-C7-C8 54°; C13-C14-C15-C16 -180°,0.80
5,C1-C2-C3-C4 97°; C2-C3-C4-C5 -61°; C3-C4-C5-Cl6 -56°; C3-C4-C7-C8 60°; C13-C14-C15-C16 56°,2.67

CCC[C@H](CCl)[C@H]1C[C@H]2CC[C@@H]2C[C@@H]1C(C)(C)C

conformer,shape,relative energy (kcal/mol)
1,C1-C2-C3-C4 65°; C2-C3-C4-C5 179°; C3-C4-C5-Cl6 69°; C3-C4-C7-C8 53°; C13-C14-C15-C16 152°; C4 on C7 equatorial; C10 on C9 equatorial; C11 on C12 equatorial; C15 on C14 equatorial,0.00
2,C1-C2-C3-C4 74°; C2-C3-C4-C5 -162°; C3-C4-C5-Cl6 76°; C3-C4-C7-C8 62°; C13-C14-C15-C16 53°,0.91
3,C1-C2-C3-C4 -178°; C2-C3-C4-C5 -61°; C3-C4-C5-Cl6 -45°; C3-C4-C7-C8 62°; C13-C14-C15-C16 34°; C4 on C7 equatorial; C10 on C9 equatorial; C11 on C12 equatorial; C15 on C14 equatorial,1.01
4,C1-C2-C3-C4 -59°; C2-C3-C4-C5 -76°; C3-C4-C5-Cl6 80°; C3-C4-C7-C8 63°; C13-C14-C15-C16 150°; C4 on C7 equatorial; C10 on C9 equatorial; C11 on C12 equatorial; C15 on C14 equatorial,1.08

CCC[C@H](CCl)[C@@H]1C[C@H]2CC[C@@H]2C[C@H]1C(C)(C)C

conformer,shape,relative energy (kcal/mol)
1,C1-C2-C3-C4 176°; C2-C3-C4-C5 -141°; C3-C4-C5-Cl6 -59°; C3-C4-C7-C8 -40°; C13-C14-C15-C16 87°; C4 on C7 axial; C10 on C9 equatorial; C11 on C12 equatorial; C15 on C14 axial,0.00
2,C1-C2-C3-C4 -57°; C2-C3-C4-C5 -64°; C3-C4-C5-Cl6 175°; C3-C4-C7-C8 63°; C13-C14-C15-C16 -52°,0.06
3,C1-C2-C3-C4 -177°; C2-C3-C4-C5 -55°; C3-C4-C5-Cl6 92°; C3-C4-C7-C8 -34°; C13-C14-C15-C16 86°; C4 on C7 axial; C10 on C9 equatorial; C11 on C12 equatorial; C15 on C14 axial,0.16
4,C1-C2-C3-C4 -67°; C2-C3-C4-C5 -59°; C3-C4-C5-Cl6 96°; C3-C4-C7-C8 -35°; C13-C14-C15-C16 85°; C4 on C7 axial; C10 on C9 equatorial; C11 on C12 equatorial; C15 on C14 axial,0.34